## Computed bond dissociation enthalpy by substituent (isolated molecules, 298.15 K, ±2 kJ/mol)

substituent: molecule; product; bond dissociation enthalpy (kJ/mol)
formyl: CC(C)(C)c1cocc1C=O; CC(C)(C)c1co[c]c1C=O + [H]; 498.5
methoxy: COc1cocc1C(C)(C)C; COc1[c]occ1C(C)(C)C + [H]; 502.4
methylsulfonyl: CC(C)(C)c1cocc1S(C)(=O)=O; CC(C)(C)c1co[c]c1S(C)(=O)=O + [H]; 507.5
aminomethyl: CC(C)(C)c1cocc1CN; CC(C)(C)c1co[c]c1CN + [H]; 498.9
acetyl: CC(=O)c1cocc1C(C)(C)C; CC(=O)c1[c]occ1C(C)(C)C + [H]; 495.4
ethyl: CCc1cocc1C(C)(C)C; CCc1[c]occ1C(C)(C)C + [H]; 497.4
carboxy: CC(C)(C)c1cocc1C(=O)O; CC(C)(C)c1co[c]c1C(=O)O + [H]; 502.9
isopropyl: CC(C)c1cocc1C(C)(C)C; CC(C)c1[c]occ1C(C)(C)C + [H]; 496.3
tert-butyl: CC(C)(C)c1cocc1C(C)(C)C; CC(C)(C)c1[c]occ1C(C)(C)C + [H]; 493.0
methyl: Cc1cocc1C(C)(C)C; Cc1[c]occ1C(C)(C)C + [H]; 499.3
hydroxymethyl: CC(C)(C)c1cocc1CO; CC(C)(C)c1co[c]c1CO + [H]; 499.1
methoxycarbonyl: COC(=O)c1cocc1C(C)(C)C; COC(=O)c1[c]occ1C(C)(C)C + [H]; 502.2
nitro: CC(C)(C)c1cocc1[N+](=O)[O-]; CC(C)(C)c1co[c]c1[N+](=O)[O-] + [H]; 508.7
cyano: CC(C)(C)c1cocc1C#N; CC(C)(C)c1co[c]c1C#N + [H]; 504.8
chloro: CC(C)(C)c1cocc1Cl; CC(C)(C)c1co[c]c1Cl + [H]; 506.7
bromo: CC(C)(C)c1cocc1Br; CC(C)(C)c1co[c]c1Br + [H]; 506.5
carbamoyl: CC(C)(C)c1cocc1C(N)=O; CC(C)(C)c1co[c]c1C(N)=O + [H]; 495.7
vinyl: C=Cc1cocc1C(C)(C)C; C=Cc1[c]occ1C(C)(C)C + [H]; 499.6
trifluoromethyl: CC(C)(C)c1cocc1C(F)(F)F; CC(C)(C)c1co[c]c1C(F)(F)F + [H]; 504.9
phenyl: CC(C)(C)c1cocc1-c1ccccc1; CC(C)(C)c1co[c]c1-c1ccccc1 + [H]; 500.7

trifluoromethyl: FC(F)(F)N1CCOC(S)C1; FC(F)(F)N1[CH]C(S)OCC1 + [H]; 397.9
vinyl: C=CN1CCOC(S)C1; C=CN1[CH]C(S)OCC1 + [H]; 378.9
phenyl: SC1CN(c2ccccc2)CCO1; SC1[CH]N(c2ccccc2)CCO1 + [H]; 377.0
formyl: O=CN1CCOC(S)C1; O=CN1[CH]C(S)OCC1 + [H]; 388.8
cyano: N#CN1CCOC(S)C1; N#CN1[CH]C(S)OCC1 + [H]; 395.3
H: SC1CNCCO1; SC1[CH]NCCO1 + [H]; 383.5
isopropyl: CC(C)N1CCOC(S)C1; CC(C)N1[CH]C(S)OCC1 + [H]; 379.4
methylthio: CSN1CCOC(S)C1; CSN1[CH]C(S)OCC1 + [H]; 386.9
hydroxy: ON1CCOC(S)C1; ON1[CH]C(S)OCC1 + [H]; 397.6
methoxycarbonyl: COC(=O)N1CCOC(S)C1; COC(=O)N1[CH]C(S)OCC1 + [H]; 389.1
hydroxymethyl: OCN1CCOC(S)C1; OCN1[CH]C(S)OCC1 + [H]; 382.3
amino: NN1CCOC(S)C1; NN1[CH]C(S)OCC1 + [H]; 391.4
tert-butyl: CC(C)(C)N1CCOC(S)C1; CC(C)(C)N1[CH]C(S)OCC1 + [H]; 384.2
ethyl: CCN1CCOC(S)C1; CCN1[CH]C(S)OCC1 + [H]; 384.2
benzyl: SC1CN(Cc2ccccc2)CCO1; SC1[CH]N(Cc2ccccc2)CCO1 + [H]; 386.2
aminomethyl: NCN1CCOC(S)C1; NCN1[CH]C(S)OCC1 + [H]; 384.7
acetyl: CC(=O)N1CCOC(S)C1; CC(=O)N1[CH]C(S)OCC1 + [H]; 384.6
carboxy: O=C(O)N1CCOC(S)C1; O=C(O)N1[CH]C(S)OCC1 + [H]; 389.1
dimethylamino: CN(C)N1CCOC(S)C1; CN(C)N1[CH]C(S)OCC1 + [H]; 384.6
mercapto: SC1CN(S)CCO1; SC1[CH]N(S)CCO1 + [H]; 378.5

methyl: CC(=O)CC#N; C[C]=O + [CH2]C#N; 312.2
benzyl: N#CCC(=O)Cc1ccccc1; [CH2]C#N + O=[C]Cc1ccccc1; 319.3
acetoxy: CC(=O)OC(=O)CC#N; CC(=O)O[C]=O + [CH2]C#N; 332.7
trimethylsilyl: C[Si](C)(C)C(=O)CC#N; C[Si](C)(C)[C]=O + [CH2]C#N; 279.8
4-cyanophenyl: N#CCC(=O)c1ccc(C#N)cc1; [CH2]C#N + N#Cc1ccc([C]=O)cc1; 311.4
cyanomethyl: N#CCC(=O)CC#N; [CH2]C#N + N#CC[C]=O; 315.0
2-oxopropyl: CC(=O)CC(=O)CC#N; CC(=O)C[C]=O + [CH2]C#N; 320.9
H: N#CCC=O; [CH2]C#N + [CH]=O; 307.1
trifluoromethyl: N#CCC(=O)C(F)(F)F; [CH2]C#N + O=[C]C(F)(F)F; 316.5